Bonds broken and formed, computed (isolated molecules, 298.15 K, bond dissociation enthalpies in kcal/mol, ±0.7 kcal/mol):

CC(=O)Oc1ccc(-c2ccccc2)cc1 + ClCl → CC(=O)Oc1ccc(-c2ccc(Cl)cc2)cc1 + Cl; broken C-H in CC(=O)Oc1ccc(-c2ccccc2)cc1 113.0, Cl-Cl in ClCl 57.8; formed C-Cl in CC(=O)Oc1ccc(-c2ccc(Cl)cc2)cc1 97.2, H-Cl in Cl 103.0; ΔH 170.8 - 200.2 = -29.4 kcal/mol